Geometry and vibrations, computed (gas phase, Å, at the energy minimum)

**N[C@@H](Cc1ccccc1)C(=O)NC[N+](=O)[O-], C10H13N3O3**

29
N[C@@H](Cc1ccccc1)C(=O)NC[N+](=O)[O-]
N 1.6245 -1.3479 -0.0040
C 0.7618 -0.9307 1.0961
C 0.9829 0.5050 1.6022
C 0.8674 1.5251 0.5023
C -0.3818 2.0043 0.0986
C -0.4857 2.9126 -0.9485
C 0.6549 3.3565 -1.6103
C 1.9028 2.8912 -1.2144
C 2.0047 1.9827 -0.1649
C -0.7093 -1.1459 0.7503
O -1.6115 -0.7187 1.4443
N -0.9315 -1.8737 -0.3822
C -2.2265 -2.3318 -0.6694
N -2.6020 -3.5786 0.1327
O -1.7637 -4.0854 0.8515
O -3.7420 -3.9741 -0.0373
H 2.5340 -1.6169 0.3424
H 1.7652 -0.5775 -0.6479
H 0.9373 -1.6149 1.9296
H 0.2498 0.7020 2.3829
H 1.9771 0.5561 2.0480
H -1.2700 1.6639 0.6139
H -1.4587 3.2798 -1.2438
H 0.5715 4.0668 -2.4205
H 2.7961 3.2382 -1.7146
H 2.9811 1.6370 0.1523
H -0.1139 -2.2965 -0.7941
H -2.9750 -1.5987 -0.3893
H -2.3396 -2.6299 -1.7059

Vibrational wavenumbers, cm⁻¹: 23, 36, 40, 52, 62, 103, 108, 195, 223, 270, 275, 330, 341, 388, 415, 443, 476, 503, 531, 567, 588, 619, 629, 676, 710, 719, 766, 775, 826, 861, 868, 886, 895, 928, 942, 994, 1011, 1015, 1019, 1051, 1093, 1099, 1121, 1163, 1174, 1202, 1206, 1228, 1232, 1243, 1296, 1312, 1336, 1360, 1365, 1372, 1407, 1417, 1466, 1485, 1488, 1533, 1543, 1630, 1632, 1653, 1664, 1762, 3051, 3061, 3116, 3122, 3164, 3181, 3190, 3193, 3198, 3208, 3492, 3588, 3594
Zero-point energy: 147.0 kcal/mol
Entropy at 298.15 K (vibrations below 60 cm^-1 counted as 60): 517.1 J/(mol K)
Rotational constants (GHz): 1.175, 0.264, 0.243

**C#CCC(C)(C)c1nn[nH]n1, C7H10N4**

21
C#CCC(C)(C)c1nn[nH]n1
C -3.5600 0.3147 0.2185
C -2.4601 0.1985 -0.2607
C -1.1235 0.0572 -0.8333
C -0.0184 0.0130 0.2376
C -0.0092 1.3061 1.0554
C -0.2195 -1.1867 1.1661
C 1.3053 -0.1293 -0.4517
N 2.4844 -0.1879 0.2205
N 3.4218 -0.3125 -0.6805
N 2.7982 -0.3252 -1.8401
N 1.4805 -0.2148 -1.7643
H -4.5321 0.4172 0.6322
H -1.0837 -0.8532 -1.4329
H -0.9349 0.8876 -1.5151
H 0.1244 2.1743 0.4094
H -0.9540 1.4123 1.5861
H 0.8038 1.2861 1.7786
H -0.2315 -2.1185 0.5997
H -1.1687 -1.0898 1.6905
H 0.5862 -1.2368 1.8959
H 3.2907 -0.4123 -2.7121

Vibrational wavenumbers, cm⁻¹: 30, 75, 113, 158, 201, 246, 276, 307, 321, 330, 353, 418, 445, 498, 580, 642, 655, 695, 734, 797, 840, 905, 966, 976, 1005, 1033, 1050, 1057, 1136, 1158, 1168, 1206, 1241, 1269, 1304, 1346, 1360, 1402, 1422, 1473, 1479, 1492, 1497, 1512, 1515, 1547, 2175, 3038, 3040, 3052, 3095, 3118, 3120, 3133, 3136, 3463, 3665
Zero-point energy: 106.2 kcal/mol
Entropy at 298.15 K (vibrations below 60 cm^-1 counted as 60): 424.5 J/(mol K)
Rotational constants (GHz): 2.810, 0.673, 0.616

**CC[Si](C)(C)c1nnc(O)c2c(Cl)nc3c(Cl)cccc3c12, C15H15Cl2N3OSi**

37
CC[Si](C)(C)c1nnc(O)c2c(Cl)nc3c(Cl)cccc3c12
C 2.6728 0.2685 0.1540
C 1.8945 1.5880 0.1689
Si 0.4114 1.5758 1.3215
C -0.7058 3.0554 1.0659
C 1.0649 1.6547 3.0627
C -0.5592 -0.0731 1.1992
N -0.8854 -0.4313 2.4346
N -1.4404 -1.6237 2.7028
C -1.5144 -2.5343 1.7631
O -2.0082 -3.7171 2.1429
C -1.1477 -2.2958 0.4100
C -1.1211 -3.2633 -0.6628
Cl -1.3717 -4.9395 -0.3420
N -0.8602 -2.9747 -1.8891
C -0.6698 -1.6640 -2.2344
C -0.5059 -1.3522 -3.6047
Cl -0.4838 -2.6164 -4.7694
C -0.3873 -0.0459 -4.0200
C -0.4437 0.9901 -3.0783
C -0.5717 0.7107 -1.7372
C -0.6494 -0.6182 -1.2867
C -0.7874 -0.9753 0.1044
H 3.5967 0.3558 -0.4165
H 2.9378 -0.0503 1.1628
H 2.0840 -0.5311 -0.2972
H 2.5408 2.3887 0.5443
H 1.6260 1.8733 -0.8483
H -1.5316 3.0113 1.7776
H -1.1321 3.1546 0.0686
H -0.1403 3.9660 1.2737
H 0.2547 1.6765 3.7882
H 1.6697 2.5566 3.1807
H 1.6902 0.7924 3.2944
H -2.1973 -3.6168 3.0864
H -0.2764 0.1683 -5.0725
H -0.3957 2.0160 -3.4142
H -0.6570 1.5202 -1.0334

Vibrational wavenumbers, cm⁻¹: 28, 31, 41, 68, 79, 106, 114, 118, 127, 147, 159, 177, 182, 196, 210, 224, 240, 254, 269, 294, 313, 318, 327, 354, 372, 397, 437, 471, 487, 507, 525, 564, 583, 613, 619, 655, 668, 671, 691, 697, 703, 716, 732, 768, 769, 798, 801, 833, 840, 846, 862, 869, 928, 967, 978, 984, 997, 1039, 1057, 1091, 1122, 1162, 1180, 1209, 1243, 1265, 1266, 1275, 1292, 1300, 1323, 1327, 1343, 1386, 1408, 1417, 1453, 1457, 1463, 1467, 1468, 1471, 1491, 1506, 1515, 1524, 1587, 1599, 1615, 1644, 3019, 3029, 3030, 3031, 3083, 3104, 3106, 3107, 3111, 3122, 3139, 3197, 3216, 3259, 3734
Zero-point energy: 171.5 kcal/mol
Entropy at 298.15 K (vibrations below 60 cm^-1 counted as 60): 642.1 J/(mol K)
Rotational constants (GHz): 0.283, 0.200, 0.131

**2-methoxypyridine, COc1ccccn1, C6H7NO**

15
COc1ccccn1
C 1.4007 1.2544 1.8890
O 0.7251 0.0172 1.6801
C 0.1382 -0.1419 0.4792
C -0.5254 -1.3595 0.2663
C -1.1378 -1.5503 -0.9523
C -1.0744 -0.5380 -1.9152
C -0.3936 0.6184 -1.5958
N 0.2119 0.8267 -0.4131
H 2.2119 1.3767 1.1749
H 1.7879 1.2009 2.9006
H 0.7147 2.0919 1.7855
H -0.5382 -2.1037 1.0476
H -1.6607 -2.4733 -1.1585
H -1.5422 -0.6493 -2.8813
H -0.3182 1.4300 -2.3071

Vibrational wavenumbers, cm⁻¹: 110, 184, 243, 256, 420, 461, 535, 612, 629, 750, 796, 833, 880, 980, 1005, 1005, 1055, 1074, 1119, 1159, 1186, 1212, 1290, 1322, 1347, 1458, 1481, 1494, 1510, 1523, 1622, 1651, 3056, 3134, 3168, 3180, 3194, 3217, 3222
Zero-point energy: 76.3 kcal/mol
Entropy at 298.15 K (vibrations below 60 cm^-1 counted as 60): 340.6 J/(mol K)
Rotational constants (GHz): 5.213, 1.669, 1.274

**C[C@@H](N[C@@H]1CO1)C(=O)O, C5H9NO3**

18
C[C@@H](N[C@@H]1CO1)C(=O)O
C -0.3545 1.4945 0.5996
C 0.2061 0.0907 0.8586
N 0.2061 -0.7978 -0.2900
C -1.0406 -0.9995 -0.8995
C -1.1517 -1.3168 -2.3119
O -1.5561 -0.0229 -1.8385
C 1.6359 0.2344 1.3190
O 2.5993 0.1498 0.6043
O 1.7152 0.5348 2.6280
H -0.3043 2.0963 1.5058
H 0.2162 1.9841 -0.1884
H -1.3895 1.4281 0.2742
H -0.3622 -0.3800 1.6619
H 0.9301 -0.5372 -0.9466
H -1.8001 -1.3612 -0.2164
H -0.2489 -1.3205 -2.9116
H -1.9525 -1.9517 -2.6683
H 2.6511 0.6749 2.8200

Vibrational wavenumbers, cm⁻¹: 46, 65, 114, 142, 233, 252, 307, 328, 397, 486, 565, 604, 644, 717, 761, 768, 841, 869, 932, 988, 1086, 1094, 1105, 1150, 1156, 1169, 1212, 1241, 1301, 1316, 1341, 1388, 1413, 1446, 1500, 1502, 1525, 1559, 1821, 3048, 3070, 3106, 3131, 3145, 3152, 3199, 3549, 3769
Zero-point energy: 92.3 kcal/mol
Entropy at 298.15 K (vibrations below 60 cm^-1 counted as 60): 399.8 J/(mol K)
Rotational constants (GHz): 3.918, 0.883, 0.802

**C[C@@H](N[C@H]1CO1)C(=O)O, C5H9NO3**

18
C[C@@H](N[C@H]1CO1)C(=O)O
C 1.4008 -1.6022 -0.8577
C 0.8099 -0.3575 -0.2088
N -0.4503 -0.0027 -0.8435
C -0.8392 1.3338 -0.6104
C -2.2170 1.6876 -0.3169
O -1.2264 1.7393 0.7199
C 0.6119 -0.6441 1.2705
O -0.3047 -1.2855 1.7118
O 1.6075 -0.1565 2.0308
H 2.3341 -1.8885 -0.3750
H 1.5863 -1.4087 -1.9110
H 0.6984 -2.4304 -0.7718
H 1.4973 0.4810 -0.3143
H -1.1690 -0.6470 -0.5340
H -0.1955 2.0587 -1.0935
H -2.6101 2.6468 -0.6274
H -2.9453 0.8923 -0.2090
H 1.4114 -0.4163 2.9403

Vibrational wavenumbers, cm⁻¹: 34, 55, 87, 176, 228, 242, 277, 320, 416, 508, 550, 616, 644, 750, 780, 790, 840, 882, 935, 995, 1088, 1093, 1118, 1155, 1161, 1163, 1197, 1249, 1296, 1320, 1347, 1395, 1411, 1437, 1497, 1504, 1527, 1556, 1819, 3048, 3090, 3108, 3128, 3145, 3157, 3201, 3518, 3764
Zero-point energy: 92.4 kcal/mol
Entropy at 298.15 K (vibrations below 60 cm^-1 counted as 60): 401.1 J/(mol K)
Rotational constants (GHz): 2.510, 1.233, 1.003